## Geometry and vibrations, calculated (isolated molecules, Å, at the energy minimum)

### CON[C@@H]1CN[C@@H]2CCC[C@H](NCC3CCCC3)CC[C@H]2C1, C18H35N3O

Vibrational wavenumbers, cm⁻¹: 12, 24, 41, 42, 52, 69, 87, 92, 105, 131, 157, 179, 188, 202, 206, 219, 241, 264, 300, 307, 325, 342, 374, 388, 408, 438, 446, 447, 472, 492, 495, 531, 562, 573, 594, 624, 714, 754, 776, 782, 793, 824, 841, 851, 858, 872, 894, 900, 906, 913, 917, 927, 938, 952, 960, 977, 992, 999, 1004, 1023, 1034, 1044, 1051, 1071, 1077, 1093, 1104, 1118, 1127, 1128, 1136, 1144, 1156, 1167, 1172, 1185, 1193, 1196, 1201, 1215, 1222, 1225, 1230, 1238, 1252, 1266, 1272, 1288, 1291, 1294, 1300, 1307, 1311, 1316, 1330, 1341, 1343, 1348, 1352, 1356, 1358, 1373, 1376, 1383, 1385, 1387, 1398, 1400, 1405, 1411, 1416, 1419, 1463, 1472, 1486, 1487, 1489, 1490, 1492, 1493, 1495, 1496, 1498, 1501, 1510, 1512, 1518, 1519, 1522, 1525, 2916, 2918, 2991, 2999, 3009, 3015, 3016, 3018, 3020, 3021, 3023, 3025, 3028, 3034, 3042, 3043, 3054, 3059, 3060, 3062, 3066, 3071, 3076, 3078, 3084, 3088, 3090, 3093, 3095, 3100, 3114, 3133, 3458, 3488, 3504
Zero-point energy: 1387 kJ/mol
Entropy at 298.15 K (vibrations below 60 cm^-1 counted as 60): 654.9 J/(mol K)
Rotational constants (GHz): 0.512, 0.104, 0.092

57
C18H35N3O
H -0.349 -0.901 -3.131
C -2.249 -2.434 0.212
H -0.354 -6.106 0.985
C 2.725 2.588 2.024
H -4.480 -3.516 -2.189
H 0.542 2.455 -2.242
H 4.067 3.040 0.348
H -1.960 1.564 -2.320
H 2.158 4.054 3.501
C -0.278 -0.891 -0.114
N -2.978 -2.132 -2.582
H 4.923 2.778 3.636
H -3.986 -3.703 0.298
H 1.881 2.285 -0.393
H -1.690 -2.944 0.999
C 3.547 3.559 1.153
C -0.817 0.494 0.267
C -0.655 -5.541 0.106
H -0.428 -6.112 -0.795
C 4.531 4.272 2.113
C 4.279 3.649 3.495
H -0.917 1.559 -3.713
H 4.477 4.341 4.312
H 5.567 4.163 1.798
N -2.505 -4.602 -0.908
C -0.040 1.641 -0.377
C -1.305 -0.392 -2.968
C -2.123 -1.140 -1.914
H 0.787 3.361 1.532
O -2.048 -5.332 0.238
H 2.554 2.484 4.208
H -3.195 -5.228 -1.314
H -0.739 -2.614 -1.286
C -1.295 -1.804 -0.802
H -1.865 0.593 -0.019
H 2.878 4.287 0.687
H -0.801 0.632 1.348
C -3.891 -2.773 -1.646
N 1.286 1.751 0.229
C 2.826 3.190 3.424
H -2.379 -2.845 -2.987
H -4.591 -2.014 -1.287
H 0.593 -0.767 -0.756
H -1.871 -0.484 -3.896
C -1.055 1.106 -2.730
H 0.966 0.773 -2.061
H 0.093 -1.408 0.773
C 0.163 1.493 -1.885
H 4.317 5.340 2.143
H 3.221 1.614 2.031
H 0.768 1.748 2.245
H -2.823 -0.428 -1.462
H -2.831 -1.644 0.699
C 1.304 2.386 1.539
H -0.116 -4.593 0.074
C -3.220 -3.415 -0.432
H -0.620 2.564 -0.207

### CONc1[nH]nc([Si](C)(C)C)c1/N=N/[C@@H]1C[C@H](S)CS1, C11H21N5OS2Si

Vibrational wavenumbers, cm⁻¹: 17, 24, 38, 48, 54, 59, 68, 95, 105, 119, 139, 146, 157, 164, 174, 175, 184, 192, 218, 229, 235, 241, 288, 300, 323, 328, 363, 371, 384, 450, 454, 476, 543, 548, 605, 633, 639, 658, 681, 682, 704, 710, 720, 744, 749, 776, 778, 783, 826, 863, 867, 870, 871, 886, 902, 956, 970, 982, 1012, 1040, 1065, 1086, 1108, 1122, 1149, 1186, 1206, 1213, 1223, 1248, 1272, 1284, 1286, 1293, 1298, 1309, 1326, 1344, 1351, 1383, 1424, 1438, 1454, 1459, 1461, 1467, 1467, 1468, 1472, 1478, 1489, 1489, 1492, 1518, 1539, 1624, 2695, 3026, 3026, 3032, 3034, 3052, 3053, 3076, 3086, 3109, 3110, 3110, 3112, 3115, 3115, 3117, 3123, 3126, 3150, 3457, 3681
Zero-point energy: 852 kJ/mol
Entropy at 298.15 K (vibrations below 60 cm^-1 counted as 60): 693.2 J/(mol K)
Rotational constants (GHz): 0.357, 0.168, 0.125

41
C11H21N5OS2Si
H -1.910 2.915 0.416
C 0.405 3.625 -1.773
C -2.355 3.223 -0.531
N 0.589 -0.276 1.094
H 0.994 -4.748 -0.650
N 0.100 0.609 0.343
N -1.315 0.128 -2.913
H 0.279 4.709 -1.776
N -0.950 -1.137 -2.544
H 0.113 -2.310 0.234
H -2.225 4.231 -3.676
H 1.531 -3.998 3.301
C 0.475 -4.463 -1.565
C 1.918 -1.685 3.608
S -0.309 -0.172 3.614
N 0.149 -2.329 -0.783
H 1.198 -4.098 -2.294
H 2.953 -0.540 2.056
H -0.069 -5.315 -1.962
H -1.390 2.859 -4.416
O -0.511 -3.473 -1.296
C 0.740 -1.352 4.518
H -3.328 2.739 -0.622
C -2.033 3.160 -3.589
H 2.732 0.285 3.606
H 1.102 -0.886 5.434
H 0.150 -2.229 4.772
H -1.192 -1.926 -3.114
C -0.346 0.132 -0.874
H -2.516 4.302 -0.497
H 1.047 1.351 2.324
C -0.374 -1.184 -1.337
H 2.770 -2.024 4.195
H 0.881 3.339 -0.834
H -2.980 2.632 -3.699
C -0.945 0.911 -1.905
Si -1.240 2.762 -1.953
C 0.974 0.265 2.392
S 1.548 -3.006 2.403
H 1.078 3.360 -2.589
C 2.262 -0.385 2.884

### CONc1ccc(CN)cc1, C8H12N2O

Vibrational wavenumbers, cm⁻¹: 33, 56, 74, 111, 179, 202, 234, 274, 343, 365, 413, 422, 472, 530, 578, 646, 719, 728, 800, 833, 838, 860, 898, 957, 972, 981, 1004, 1032, 1065, 1121, 1136, 1177, 1185, 1190, 1222, 1243, 1262, 1294, 1336, 1352, 1422, 1437, 1465, 1487, 1491, 1518, 1518, 1552, 1638, 1654, 1668, 2992, 3028, 3052, 3102, 3140, 3171, 3172, 3200, 3222, 3499, 3518, 3589
Zero-point energy: 512 kJ/mol
Entropy at 298.15 K (vibrations below 60 cm^-1 counted as 60): 436.3 J/(mol K)
Rotational constants (GHz): 3.551, 0.498, 0.458

23
C8H12N2O
H -2.712 2.062 -1.620
H 3.005 -0.804 -0.726
H -2.429 2.845 1.176
C -2.567 1.797 -0.570
C -1.297 -0.341 -0.148
C -0.117 -1.075 -0.040
H -0.143 -2.135 0.156
H 3.532 -2.896 1.359
H -3.360 3.575 0.059
C -0.050 1.652 -0.581
H -3.402 1.147 -0.287
C 1.102 -0.433 -0.205
C -1.286 1.020 -0.422
O 2.214 -2.501 -0.194
H 2.404 -4.189 0.876
C 2.513 -3.121 1.047
H 1.817 -2.794 1.821
H 2.084 1.439 -0.590
C 1.131 0.938 -0.473
H -0.025 2.715 -0.780
N -2.508 3.047 0.187
N 2.338 -1.100 -0.025
H -2.245 -0.849 -0.019

### CONc1ccccc1, C7H9NO

Vibrational wavenumbers, cm⁻¹: 51, 70, 176, 216, 264, 377, 412, 468, 500, 598, 624, 703, 732, 783, 839, 883, 912, 974, 979, 997, 1015, 1047, 1100, 1133, 1171, 1185, 1192, 1222, 1270, 1333, 1353, 1451, 1467, 1489, 1509, 1518, 1533, 1643, 1655, 3030, 3104, 3142, 3173, 3186, 3195, 3210, 3225, 3516
Zero-point energy: 393 kJ/mol
Entropy at 298.15 K (vibrations below 60 cm^-1 counted as 60): 377.4 J/(mol K)
Rotational constants (GHz): 4.363, 1.015, 0.853

18
C7H9NO
C -0.173 0.497 0.867
C 1.840 1.834 0.954
H 2.419 2.625 1.406
C 0.344 -0.214 -0.210
O -1.421 -1.749 -0.058
N -0.411 -1.202 -0.885
H 0.178 -1.982 -1.146
H 3.334 1.346 -0.512
H -3.422 -1.867 0.038
H -2.771 -1.980 -1.618
C -2.679 -1.478 -0.655
H -2.821 -0.406 -0.791
H -1.146 0.242 1.258
C 2.353 1.115 -0.123
H 0.173 2.063 2.282
C 1.612 0.096 -0.703
C 0.579 1.517 1.441
H 2.010 -0.457 -1.545

### CONc1nc(C(=O)O)nnc1C(=O)N1C[C@@H](C(F)F)CS[C@H]1O, C11H13F2N5O5S

Vibrational wavenumbers, cm⁻¹: 18, 24, 36, 58, 62, 72, 77, 86, 100, 127, 133, 146, 170, 179, 188, 207, 213, 255, 273, 287, 297, 326, 343, 371, 404, 404, 436, 450, 457, 497, 510, 516, 532, 562, 593, 604, 628, 666, 679, 708, 717, 740, 756, 766, 803, 812, 832, 845, 860, 914, 930, 961, 975, 1038, 1064, 1097, 1099, 1119, 1132, 1144, 1153, 1171, 1175, 1183, 1218, 1227, 1254, 1263, 1279, 1303, 1309, 1320, 1337, 1357, 1379, 1394, 1396, 1410, 1422, 1433, 1458, 1467, 1475, 1487, 1489, 1496, 1515, 1539, 1567, 1600, 1684, 1857, 3047, 3058, 3076, 3095, 3100, 3134, 3136, 3156, 3160, 3167, 3544, 3637, 3831
Zero-point energy: 706 kJ/mol
Entropy at 298.15 K (vibrations below 60 cm^-1 counted as 60): 666.4 J/(mol K)
Rotational constants (GHz): 0.409, 0.113, 0.098

37
C11H13F2N5O5S
H 0.886 -0.349 -2.782
C -0.422 0.538 5.213
C 0.509 1.708 -3.301
H -0.256 -1.371 -4.715
N 0.302 -0.819 3.325
C 0.113 0.235 -3.286
F -0.949 0.364 -5.391
O -1.302 1.483 5.556
H 3.472 -2.373 1.932
N -1.351 0.871 3.029
C 0.001 -0.312 -4.690
H 0.668 -2.494 0.644
H -1.520 -1.006 -2.583
H -1.730 3.426 -1.473
O 0.349 0.043 5.979
O -0.556 -1.733 -0.656
C -1.210 0.033 -2.551
S 0.741 2.351 -1.624
N 0.971 -2.085 1.518
H 1.463 1.852 -3.803
O -1.947 2.490 -1.454
C -0.744 -0.578 -0.277
H -0.757 1.993 0.158
C 2.835 -2.520 2.803
N -1.080 0.409 -1.144
H -1.790 1.724 4.751
O 1.544 -2.984 2.398
C 0.213 -1.098 2.029
C -0.634 -0.296 1.192
H -1.985 0.657 -2.988
H 3.230 -3.313 3.430
H -0.245 2.299 -3.817
C -0.849 1.815 -0.907
C -0.489 0.159 3.745
F 1.175 -0.148 -5.353
H 2.743 -1.603 3.379
N -1.400 0.635 1.715